Geometry (computed, gas phase, Å, at the energy minimum):

22
C9H7FN2O3
C 0.288 -0.284 0.184
C -1.984 0.499 -0.067
C -0.027 -1.425 -0.552
H -2.762 1.225 0.107
H 1.624 0.605 2.809
C -2.263 -0.644 -0.800
O -4.457 0.014 -1.049
H 0.733 -2.174 -0.732
H -1.571 -2.488 -1.627
C -0.697 0.674 0.422
H -0.457 1.557 0.999
C 2.792 1.613 1.288
C 1.694 -0.083 0.664
H 2.022 1.569 -0.808
N -3.623 -0.838 -1.319
C 2.570 0.957 -0.094
O -3.835 -1.838 -1.988
C -1.306 -1.613 -1.055
H 2.223 -1.034 0.733
F 3.688 0.455 -0.687
O 3.480 2.488 1.727
N 1.867 0.765 1.845

Structure: O=C1N[C@@H](c2ccc([N+](=O)[O-])cc2)[C@@H]1F

25
C9H10N2O3Si
C -1.720 1.322 -1.400
C -2.037 0.201 -2.153
H 2.884 -1.775 2.748
H 2.051 0.726 0.223
C -0.838 -1.215 -0.660
H -0.501 -2.200 -0.365
C 1.577 1.109 2.336
O -3.128 -0.642 -3.998
N 0.263 0.709 2.371
C -1.610 -1.070 -1.804
C 0.390 -0.290 1.312
C 1.876 0.179 1.150
H -1.886 -1.913 -2.417
H -0.688 2.017 0.344
O -3.228 1.493 -3.643
O 2.213 1.871 3.009
H 0.307 -1.315 1.683
H 3.152 -2.115 0.383
H -0.421 0.802 3.106
C -0.496 -0.107 0.115
Si 3.197 -1.113 1.466
H 4.528 -0.490 1.520
N -2.861 0.364 -3.357
H -2.081 2.291 -1.708
C -0.944 1.159 -0.262

Structure: O=C1N[C@@H](c2ccc([N+](=O)[O-])cc2)[C@@H]1[SiH3]

24
C9H10BNO3
H -1.752 -3.808 -0.372
N 2.124 0.991 -0.641
H 0.907 1.914 2.671
C 0.454 1.961 0.156
C 1.931 1.759 0.470
C -0.988 -0.782 -1.691
C 0.439 -1.281 0.176
O 2.646 2.072 1.395
O -1.814 1.365 1.140
H 0.261 2.968 -0.219
B -0.507 1.648 1.374
C -1.250 -2.861 -0.503
C -0.209 -2.499 0.346
H 1.249 -1.009 0.841
H -2.446 -2.275 -2.186
H 0.499 1.336 -1.995
C 0.697 0.935 -1.003
C -1.639 -1.999 -1.522
H -2.294 1.204 1.956
C 0.052 -0.411 -0.844
H 2.868 0.344 -0.849
H -1.295 -0.112 -2.484
H 0.101 -3.165 1.139
O -0.035 1.704 2.646

Structure: O=C1N[C@@H](c2ccccc2)[C@H]1B(O)O

27
C12H13NO
H -1.509 -1.272 -1.817
C -1.902 -0.725 -0.974
C -1.447 0.696 -0.792
C 0.153 0.912 1.289
H -2.074 -1.316 -0.086
H -1.429 2.323 0.614
H -3.637 0.561 -0.500
O -2.985 0.282 2.110
H -0.778 1.078 -1.553
C -1.859 0.504 1.749
H -0.396 -0.214 3.166
H 3.796 -1.735 -1.646
C 2.066 -1.917 -0.386
H 2.248 1.919 -0.039
H 2.015 -2.993 -0.475
C -2.856 0.408 -1.230
N -0.638 0.160 2.263
H -3.120 0.632 -2.252
H 0.613 1.803 1.720
C 3.067 -1.211 -1.045
C 1.178 0.142 0.511
C -1.206 1.256 0.577
H 0.344 -1.794 0.892
C 3.129 0.173 -0.920
H 3.909 0.729 -1.421
C 2.192 0.842 -0.142
C 1.125 -1.244 0.386

Structure: O=C1N[C@@H](c2ccccc2)[C@H]1C1CC1